**Geometry and vibrations of CN[C@@]1(B(O)O)CC[C@@H](C[C@H]2CCCNCC2)C[C@@H]2CCCC[C@@H]21, C19H37BN2O2 (calculated, isolated molecules, Å, at the energy minimum)**

61
C19H37BN2O2
C 0.06 1.48 0.66
H 4.65 2.45 -1.63
H 5.05 2.25 -4.13
H 2.83 1.16 0.06
C 5.07 0.41 -3.30
H 1.02 2.00 0.78
O -2.54 2.35 3.31
C -1.16 -0.16 -0.86
H -0.69 2.26 0.59
N 4.40 1.66 -3.61
C 4.16 -0.60 -2.61
C -2.12 -0.99 1.39
C -1.28 -1.32 0.14
C -3.61 -0.93 1.03
H -3.08 -1.68 3.78
H -1.12 -0.57 -1.87
H 0.47 -0.22 1.95
B -2.50 1.58 2.19
H -2.05 0.48 -0.81
H -1.99 -1.86 2.04
H -2.61 -0.93 5.32
H 5.42 -0.01 -4.25
H -3.61 -3.46 -1.32
H 2.01 2.66 -1.50
H -0.27 -1.56 0.49
C 3.86 -0.24 -1.15
H 3.66 -1.16 -0.59
H 1.48 -0.84 -0.09
H -2.07 1.85 4.00
O -3.11 2.04 1.06
H -0.80 -0.73 3.85
H 4.66 -1.57 -2.64
C -1.81 -2.60 -0.51
H -3.52 2.89 1.22
H -4.20 -0.71 1.93
H -3.45 -1.73 -1.60
H 0.13 1.28 2.78
C -3.29 -2.52 -0.86
H 4.77 0.19 -0.72
C 1.37 -0.09 -0.87
C -4.10 -2.22 0.39
H -3.62 -0.04 4.18
C -1.64 0.23 2.24
H 3.24 -0.71 -3.19
C 3.91 2.41 -2.45
H -3.99 -3.05 1.10
H -1.66 -3.43 0.18
C -0.18 0.66 1.93
C -2.79 -0.74 4.26
H 0.05 1.47 -1.46
H 5.95 0.55 -2.66
C 2.59 1.85 -1.95
H 1.27 -0.65 -1.82
H 3.75 3.43 -2.79
N -1.59 -0.12 3.70
C 2.68 0.71 -0.92
H -3.79 -0.10 0.35
C 0.08 0.72 -0.67
H -1.21 -2.82 -1.40
H -5.16 -2.15 0.15
H 2.03 1.52 -2.82

Harmonic vibrations (cm^-1): 20, 31, 55, 72, 76, 86, 119, 124, 138, 150, 168, 184, 205, 213, 236, 256, 266, 276, 295, 299, 309, 314, 322, 344, 350, 360, 388, 409, 424, 450, 454, 463, 472, 490, 510, 531, 553, 560, 577, 602, 645, 690, 702, 748, 769, 779, 786, 808, 822, 826, 835, 862, 872, 883, 888, 897, 908, 924, 935, 951, 966, 974, 986, 993, 1012, 1020, 1028, 1040, 1043, 1046, 1069, 1074, 1079, 1092, 1097, 1106, 1112, 1119, 1122, 1140, 1144, 1159, 1160, 1167, 1179, 1194, 1199, 1214, 1219, 1228, 1247, 1254, 1264, 1270, 1276, 1280, 1281, 1297, 1310, 1322, 1330, 1333, 1349, 1354, 1362, 1365, 1368, 1368, 1370, 1374, 1385, 1386, 1392, 1393, 1396, 1402, 1407, 1408, 1420, 1429, 1432, 1433, 1461, 1479, 1480, 1484, 1485, 1491, 1492, 1494, 1496, 1498, 1498, 1502, 1504, 1507, 1508, 1510, 1514, 1533, 2926, 2941, 2971, 2998, 3002, 3006, 3007, 3008, 3010, 3014, 3023, 3023, 3024, 3030, 3034, 3041, 3043, 3051, 3058, 3059, 3060, 3068, 3069, 3069, 3071, 3074, 3075, 3076, 3079, 3081, 3081, 3102, 3115, 3495, 3536, 3667, 3839
Zero-point energy: 15.292 eV
Entropy at 298.15 K (vibrations below 60 cm^-1 counted as 60): 662.0 J/(mol K)
Rotational constants (GHz): 0.414, 0.118, 0.105